# Bond lengths and angles (computed, gas phase, atoms numbered as in the SMILES, hydrogens last)

## C=C([SiH3])CO/C=C/C(=O)O

bond: length (Å)
- C1=C2: 1.337
- C2-Si3: 1.869
- C2-C4: 1.498
- C4-O5: 1.430
- O5-C6: 1.336
- C6=C7: 1.342
- C7-C8: 1.465
- C8=O9: 1.207
- C8-O10: 1.353

angle: value (degrees)
- C1-C2-Si3: 121.3
- C1-C2-C4: 119.8
- Si3-C2-C4: 118.8
- C2-C4-O5: 107.8
- C4-O5-C6: 116.5
- O5-C6-C7: 127.4
- C6-C7-C8: 117.8
- C7-C8-O9: 126.7
- C7-C8-O10: 111.2
- O9-C8-O10: 122.1

## O=C(O)c1cccc2cccnc12

bond: length (Å)
- O1=C2: 1.204
- C2-O3: 1.329
- C2-C4: 1.511
- C4:C5: 1.375
- C5:C6: 1.409
- C6:C7: 1.370
- C7:C8: 1.414
- C8:C9: 1.413
- C9:C10: 1.369
- C10:C11: 1.409
- C11:N12: 1.314
- N12:C13: 1.364
- C13:C4: 1.426
- C13:C8: 1.418

angle: value (degrees)
- O1-C2-O3: 121.8
- O1-C2-C4: 120.9
- O3-C2-C4: 117.2
- C2-C4-C5: 116.6
- C2-C4-C13: 124.5
- C5-C4-C13: 118.9
- C4-C5-C6: 121.7
- C5-C6-C7: 120.2
- C6-C7-C8: 120.1
- C7-C8-C9: 122.3
- C7-C8-C13: 119.7
- C9-C8-C13: 117.9
- C8-C9-C10: 119.7
- C9-C10-C11: 118.5

## Fc1nccc(C2CC2)n1

bond: length (Å)
- F1-C2: 1.323
- C2:N3: 1.316
- N3:C4: 1.338
- C4:C5: 1.383
- C5:C6: 1.394
- C6-C7: 1.471
- C7-C8: 1.512
- C8-C9: 1.488
- C6:N10: 1.340
- N10:C2: 1.315
- C9-C7: 1.513

angle: value (degrees)
- F1-C2-N3: 115.1
- F1-C2-N10: 114.9
- N3-C2-N10: 130.0
- C2-N3-C4: 113.9
- N3-C4-C5: 122.7
- C4-C5-C6: 117.2
- C5-C6-C7: 121.9
- C5-C6-N10: 120.6
- C7-C6-N10: 117.5
- C6-C7-C8: 118.5
- C6-C7-C9: 118.4
- C8-C7-C9: 58.9
- C7-C8-C9: 60.5
- C8-C9-C7: 60.5

## ClC/C=C/c1ccc(Cl)cc1

bond: length (Å)
- Cl1-C2: 1.799
- C2-C3: 1.484
- C3=C4: 1.338
- C4-C5: 1.466
- C5:C6: 1.397
- C6:C7: 1.389
- C7:C8: 1.386
- C8-Cl9: 1.730
- C8:C10: 1.391
- C10:C11: 1.386
- C11:C5: 1.400

angle: value (degrees)
- Cl1-C2-C3: 110.6
- C2-C3-C4: 122.4
- C3-C4-C5: 126.5
- C4-C5-C6: 118.9
- C4-C5-C11: 122.9
- C6-C5-C11: 118.2
- C5-C6-C7: 121.5
- C6-C7-C8: 119.0
- C7-C8-Cl9: 119.6
- C7-C8-C10: 120.9
- Cl9-C8-C10: 119.4
- C8-C10-C11: 119.4
- C10-C11-C5: 121.0

## ClC/C=C\c1ccc(Cl)cc1

bond: length (Å)
- Cl1-C2: 1.803
- C2-C3: 1.487
- C3=C4: 1.340
- C4-C5: 1.471
- C5:C6: 1.398
- C6:C7: 1.389
- C7:C8: 1.388
- C8-Cl9: 1.730
- C8:C10: 1.389
- C10:C11: 1.387
- C11:C5: 1.398

angle: value (degrees)
- Cl1-C2-C3: 111.3
- C2-C3-C4: 125.6
- C3-C4-C5: 127.3
- C4-C5-C6: 122.4
- C4-C5-C11: 119.1
- C6-C5-C11: 118.4
- C5-C6-C7: 120.9
- C6-C7-C8: 119.4
- C7-C8-Cl9: 119.5
- C7-C8-C10: 121.0
- Cl9-C8-C10: 119.5
- C8-C10-C11: 119.0
- C10-C11-C5: 121.3

## NC[C@]12CCCC[C@@H]1OCCC2

bond: length (Å)
- N1-C2: 1.465
- C2-C3: 1.535
- C3-C4: 1.533
- C4-C5: 1.527
- C5-C6: 1.528
- C6-C7: 1.528
- C7-C8: 1.515
- C8-O9: 1.418
- O9-C10: 1.420
- C10-C11: 1.520
- C11-C12: 1.526
- C8-C3: 1.537
- C12-C3: 1.533

angle: value (degrees)
- N1-C2-C3: 111.4
- C2-C3-C4: 111.0
- C2-C3-C8: 110.4
- C2-C3-C12: 110.5
- C4-C3-C8: 107.5
- C4-C3-C12: 110.5
- C8-C3-C12: 106.9
- C3-C4-C5: 112.7
- C4-C5-C6: 110.9
- C5-C6-C7: 112.0
- C6-C7-C8: 110.0
- C7-C8-O9: 109.2
- C7-C8-C3: 113.7
- O9-C8-C3: 111.5